Electron affinities of radicals (computed, gas phase, 298.15 K, ±0.5 kcal/mol)

radical              anion                 electron affinity (kcal/mol)
N#Cc1cocc1C[NH]      N#Cc1cocc1C[NH-]      29.4
N#Cc1cocc1C[O]       N#Cc1cocc1C[O-]       57.5
N#Cc1cocc1C([NH])=O  N#Cc1cocc1C([NH-])=O  78.8